Computed acidities (isolated molecules, 298.15 K, ±0.02 eV):

**C=CC1CCCC(C(C)=O)O1**

ion formed: atom, deprotonation enthalpy (eV)
C=CC1CCCC(C([CH2-])=O)O1: C, 15.787
C=CC1CCC[C-](C(C)=O)O1: C, 15.885

**COCC(=O)Nc1cccc(OC)c1**

COCC(=O)[N-]c1cccc(OC)c1: N, 15.086
CO[CH-]C(=O)Nc1cccc(OC)c1: C, 15.920